# Enthalpies of homolysis, calculated (isolated molecules, 298.15 K, from a machine-learned potential, ±2 kJ/mol)

## OC=C(O)CC(F)F

| bond | radicals formed | enthalpy of homolysis (kJ/mol) |
| --- | --- | --- |
| C-F | OC=C(O)C[CH]F + [F] | 510.4 |
| C-H | O[C]=C(O)CC(F)F + [H] | 471.5 |
| C-O | OC=[C]CC(F)F + [OH] | 464.2 |
| C-O | [OH] + [CH]=C(O)CC(F)F | 461.4 |
| C-C | O[C]=CO + [CH2]C(F)F | 448.0 |
| C-H | OC=C(O)C[C](F)F + [H] | 429.7 |
| C-H | OC=C(O)[CH]C(F)F + [H] | 360.2 |
| C-C | [CH2]C(O)=CO + F[CH]F | 335.1 |
| O-H | [O]C(=CO)CC(F)F + [H] | 310.2 |
| O-H | [O]C=C(O)CC(F)F + [H] | 305.5 |

## O=[N+]([O-])c1ccc(C(F)(F)F)nn1

| bond | radicals formed | enthalpy of homolysis (kJ/mol) |
| --- | --- | --- |
| C-F | O=[N+]([O-])c1ccc([C](F)F)nn1 + [F] | 487.3 |
| C-H | O=[N+]([O-])c1[c]cc(C(F)(F)F)nn1 + [H] | 480.3 |
| C-H | O=[N+]([O-])c1c[c]c(C(F)(F)F)nn1 + [H] | 477.9 |
| C-C | O=[N+]([O-])c1cc[c]nn1 + F[C](F)F | 433.2 |
| C-N | O=[N+][O-] + FC(F)(F)c1cc[c]nn1 | 266.6 |

## COC1CCN(F)C(=O)C1

| bond | radicals formed | enthalpy of homolysis (kJ/mol) |
| --- | --- | --- |
| C-H | COC1[CH]CN(F)C(=O)C1 + [H] | 429.3 |
| C-H | COC1[CH]C(=O)N(F)CC1 + [H] | 405.3 |
| C-H | [CH2]OC1CCN(F)C(=O)C1 + [H] | 403.6 |
| C-H | CO[C]1CCN(F)C(=O)C1 + [H] | 402.6 |
| C-H | COC1C[CH]N(F)C(=O)C1 + [H] | 399.5 |
| C-O | C[O] + O=C1C[CH]CCN1F | 363.7 |
| C-O | [CH3] + [O]C1CCN(F)C(=O)C1 | 359.6 |
| F-N | COC1CC[N]C(=O)C1 + [F] | 299.8 |